**Calculated conformers of c1ccc([C@H]2OCOO2)cc1 (isolated molecules, atoms numbered as in the SMILES, hydrogens last, machine-learned potential, ±0.1 kcal/mol)**

| conformer | shape | ΔE (kcal/mol) |
| --- | --- | --- |
| 1 | C3-C4-C5-O6 152° | 0.00 |
| 2 | C3-C4-C5-O6 -162° | 0.99 |